## Conformers, computed (gas phase, atoms numbered as in the SMILES, hydrogens last, ±0.1 kcal/mol)

### COC(=O)[C@@H]1C[C@H]1/C=C/CCO

conformer,shape,energy above the lowest (kcal/mol)
1,C1-O2-C3-O4 0°; O2-C3-C5-C6 -150°; C6-C7-C8-C9 -21°; C8-C9-C10-C11 107°; C9-C10-C11-O12 -64°,0.00
2,C1-O2-C3-O4 0°; O2-C3-C5-C6 -148°; C6-C7-C8-C9 92°; C8-C9-C10-C11 -106°; C9-C10-C11-O12 64°,0.29
3,C1-O2-C3-O4 0°; O2-C3-C5-C6 -150°; C6-C7-C8-C9 -23°; C8-C9-C10-C11 -113°; C9-C10-C11-O12 -175°,1.39
4,C1-O2-C3-O4 0°; O2-C3-C5-C6 -145°; C6-C7-C8-C9 94°; C8-C9-C10-C11 119°; C9-C10-C11-O12 62°,1.46
5,C1-O2-C3-O4 0°; O2-C3-C5-C6 -147°; C6-C7-C8-C9 92°; C8-C9-C10-C11 -123°; C9-C10-C11-O12 -64°,1.49

### CC(=O)C[C@@H](c1ccccc1)c1ccc(C)cc1

conformer,shape,energy above the lowest (kcal/mol)
1,C1-C2-C4-C5 115°; C2-C4-C5-C6 173°; C4-C5-C6-C7 19°; C4-C5-C12-C13 99°,0.00
2,C1-C2-C4-C5 -118°; C2-C4-C5-C6 62°; C4-C5-C6-C7 77°; C4-C5-C12-C13 160°,0.06
3,C1-C2-C4-C5 45°; C2-C4-C5-C6 56°; C4-C5-C6-C7 -160°; C4-C5-C12-C13 102°,0.52
4,C1-C2-C4-C5 -158°; C2-C4-C5-C6 65°; C4-C5-C6-C7 -159°; C4-C5-C12-C13 -87°,0.79
5,C1-C2-C4-C5 153°; C2-C4-C5-C6 169°; C4-C5-C6-C7 -79°; C4-C5-C12-C13 148°,0.79